Bonds broken and formed (calculated, isolated molecules, 298.15 K, bond dissociation enthalpies in kcal/mol, ±0.4 kcal/mol):

NCCOCCN + [H][H] → CCN + NCCO
Broken: C-O in NCCOCCN 87.1, H-H in [H][H] 104.1
Formed: C-H in CCN 101.7, O-H in NCCO 106.6
ΔH = 191.2 - 208.3 = -17.1 kcal/mol